Molecules relaxed and distorted: calculated positions (bohr); atoms in the order of the SMILES, hydrogens last

## COC(=O)CC(=O)OC(=O)C[SiH3]

Relaxed:
atom,x (bohr),y (bohr),z (bohr)
C1,1.468,-0.015,6.953
O2,1.807,-1.882,5.017
C3,0.224,-1.663,3.066
O4,-1.384,-0.060,2.903
C5,0.730,-3.726,1.166
C6,-0.882,-3.635,-1.183
O7,-1.926,-5.448,-2.022
O8,-1.251,-1.353,-2.378
C9,0.374,0.657,-2.090
O10,2.541,0.420,-1.480
C11,-0.912,3.044,-2.811
Si12,-1.309,3.380,-6.343
H13,2.880,-0.439,8.371
H14,1.755,1.863,6.175
H15,-0.423,-0.144,7.738
H16,2.716,-3.647,0.643
H17,0.373,-5.548,2.052
H18,0.218,4.616,-2.118
H19,-2.779,3.095,-1.945
H20,-3.079,1.461,-7.300
H21,1.169,3.089,-7.576
H22,-2.312,5.930,-6.840

0.2003 hartree higher:
atom,x (bohr),y (bohr),z (bohr)
C1,1.299,0.096,7.067
O2,1.934,-1.842,5.037
C3,0.028,-1.555,2.966
O4,-1.249,0.018,2.987
C5,0.789,-3.522,1.265
C6,-0.897,-3.926,-1.208
O7,-1.917,-5.483,-2.104
O8,-1.339,-1.442,-2.579
C9,0.724,0.838,-2.234
O10,2.471,0.606,-1.383
C11,-1.052,3.116,-2.829
Si12,-1.380,3.195,-6.386
H13,2.758,-0.291,8.343
H14,1.645,1.762,6.108
H15,-0.433,-0.241,7.676
H16,2.827,-3.500,0.521
H17,0.444,-5.418,2.117
H18,0.278,4.666,-2.135
H19,-2.878,3.123,-1.934
H20,-3.020,1.417,-7.329
H21,1.220,2.975,-7.268
H22,-2.396,5.967,-6.962

## O=C1C[C@H](OC(F)(F)F)CO1

Relaxed:
atom,x (bohr),y (bohr),z (bohr)
O1,-0.530,-6.129,1.316
C2,-0.143,-4.117,0.381
C3,1.665,-2.071,1.254
C4,0.794,0.252,-0.160
O5,-1.079,1.476,1.391
C6,-1.284,3.977,1.063
F7,-1.726,4.608,-1.350
F8,0.817,5.208,1.744
F9,-3.171,4.805,2.458
C10,-0.429,-0.889,-2.505
O11,-1.322,-3.329,-1.763
H12,3.565,-2.614,0.673
H13,1.624,-1.858,3.291
H14,2.296,1.580,-0.604
H15,-2.027,0.207,-3.174
H16,0.953,-1.106,-4.017

0.0055 hartree higher:
atom,x (bohr),y (bohr),z (bohr)
O1,-0.530,-6.129,1.316
C2,-0.143,-4.117,0.381
C3,1.665,-2.071,1.254
C4,0.794,0.252,-0.160
O5,-1.079,1.476,1.391
C6,-1.284,3.977,1.063
F7,-1.726,4.608,-1.350
F8,0.817,5.208,1.744
F9,-3.171,4.805,2.458
C10,-0.429,-0.889,-2.505
O11,-1.322,-3.329,-1.763
H12,3.413,-2.569,0.721
H13,1.624,-1.858,3.291
H14,2.296,1.580,-0.604
H15,-2.027,0.207,-3.174
H16,0.953,-1.106,-4.017